Isomers, calculated (gas phase, 298.15 K):

**C6H6Cl2O (±0.018 eV)**

isomer: enthalpy above the lowest of these (eV)
ClC(Cl)Cc1ccco1: 0.033
ClC[C@@H](Cl)c1ccco1: 0.000

**C9H16O2 (±0.009 eV)**

CC(C)CC(=O)/C=C\CCO: 0.000
CC(C)CC(=O)/C=C/CCO: 0.015

**C13H12O (±0.03 eV)**

C1=CC=CC(Oc2ccccc2)C=C1: 0.000
C1=C[C@@H]2[C@H](C=C1)[C@H]2Oc1ccccc1: 0.278
CC#C[C@H]1C=C[C@H](c2ccco2)C=C1: 1.593
C#CC[C@H]1C=C[C@@H](c2ccco2)C=C1: 1.644